## Bond dissociation enthalpies, computed (gas phase, 298.15 K, ±0.5 kcal/mol)

### CCc1cccc(CCSC)c1

| bond | radicals formed | bond dissociation enthalpy (kcal/mol) |
| --- | --- | --- |
| C-C | [CH2]c1cccc(CC)c1 + [CH2]SC | 70.2 |
| C-S | [CH2]Cc1cccc(CC)c1 + C[S] | 73.8 |
| C-S | CCc1cccc(CC[S])c1 + [CH3] | 73.8 |
| C-C | [CH3] + [CH2]c1cccc(CCSC)c1 | 77.6 |
| C-H | CCc1cccc([CH]CSC)c1 + [H] | 87.0 |
| C-H | C[CH]c1cccc(CCSC)c1 + [H] | 87.8 |
| C-H | CCc1cccc(C[CH]SC)c1 + [H] | 93.4 |
| C-H | [CH2]SCCc1cccc(CC)c1 + [H] | 93.6 |
| C-H | [CH2]Cc1cccc(CCSC)c1 + [H] | 101.6 |
| C-C | CCc1c[c]ccc1 + [CH2]CSC | 102.2 |
| C-C | [CH2]C + CSCCc1c[c]ccc1 | 102.2 |
| C-H | CCc1[c]c(CCSC)ccc1 + [H] | 112.2 |
| C-H | CCc1c[c]cc(CCSC)c1 + [H] | 112.4 |
| C-H | CCc1cc[c]c(CCSC)c1 + [H] | 112.6 |
| C-H | CCc1[c]ccc(CCSC)c1 + [H] | 112.7 |

### CCc1cccc(CCc2ccccc2)c1

| bond | radicals formed | bond dissociation enthalpy (kcal/mol) |
| --- | --- | --- |
| C-C | [CH2]c1cccc(CC)c1 + [CH2]c1ccccc1 | 67.1 |
| C-C | [CH3] + [CH2]c1cccc(CCc2ccccc2)c1 | 78.2 |
| C-H | C[CH]c1cccc(CCc2ccccc2)c1 + [H] | 88.1 |
| C-H | CCc1cccc(C[CH]c2ccccc2)c1 + [H] | 89.7 |
| C-H | CCc1cccc([CH]Cc2ccccc2)c1 + [H] | 90.9 |
| C-H | [CH2]Cc1cccc(CCc2ccccc2)c1 + [H] | 101.7 |
| C-C | [CH2]C + [c]1cccc(CCc2ccccc2)c1 | 102.9 |
| C-C | CCc1c[c]ccc1 + [CH2]Cc1ccccc1 | 104.8 |
| C-C | [CH2]Cc1cccc(CC)c1 + [c]1ccccc1 | 104.8 |
| C-H | CCc1c[c]cc(CCc2ccccc2)c1 + [H] | 112.3 |
| C-H | CCc1cccc(CCc2[c]cccc2)c1 + [H] | 112.3 |
| C-H | CCc1cccc(CCc2c[c]ccc2)c1 + [H] | 112.4 |
| C-H | CCc1cc[c]c(CCc2ccccc2)c1 + [H] | 112.6 |
| C-H | CCc1[c]c(CCc2ccccc2)ccc1 + [H] | 112.7 |
| C-H | CCc1[c]ccc(CCc2ccccc2)c1 + [H] | 112.7 |
| C-H | CCc1cccc(CCc2cc[c]cc2)c1 + [H] | 112.8 |

### CN(C)CCc1cccc(Br)c1

| bond | radicals formed | bond dissociation enthalpy (kcal/mol) |
| --- | --- | --- |
| C-C | [CH2]N(C)C + [CH2]c1cccc(Br)c1 | 69.2 |
| C-N | [CH3] + C[N]CCc1cccc(Br)c1 | 77.8 |
| C-N | C[N]C + [CH2]Cc1cccc(Br)c1 | 79.7 |
| C-Br | CN(C)CCc1c[c]ccc1 + [Br] | 82.2 |
| C-H | CN(C)C[CH]c1cccc(Br)c1 + [H] | 87.8 |
| C-H | CN(C)[CH]Cc1cccc(Br)c1 + [H] | 91.5 |
| C-H | [CH2]N(C)CCc1cccc(Br)c1 + [H] | 91.9 |
| C-C | [CH2]CN(C)C + Brc1c[c]ccc1 | 102.8 |
| C-H | CN(C)CCc1c[c]cc(Br)c1 + [H] | 112.6 |
| C-H | CN(C)CCc1[c]ccc(Br)c1 + [H] | 113.3 |
| C-H | CN(C)CCc1[c]c(Br)ccc1 + [H] | 113.9 |
| C-H | CN(C)CCc1cc[c]c(Br)c1 + [H] | 114.3 |